**Geometry (calculated, gas phase, Å, at the energy minimum)**

N#Cc1ccc2ccccc2n1, C10H6N2:

18
N#Cc1ccc2ccccc2n1
N 3.2340 0.2227 -3.5504
C 2.4365 0.0930 -2.7217
C 1.4306 -0.1322 -1.7089
C 0.7766 -1.3873 -1.6765
C -0.1713 -1.5945 -0.7129
C -0.4623 -0.5617 0.2058
C -1.4257 -0.6965 1.2342
C -1.6639 0.3417 2.0961
C -0.9516 1.5572 1.9683
C -0.0131 1.7152 0.9832
C 0.2523 0.6571 0.0806
N 1.1948 0.8607 -0.8789
H 1.0367 -2.1442 -2.4008
H -0.6987 -2.5365 -0.6452
H -1.9671 -1.6285 1.3266
H -2.3997 0.2358 2.8801
H -1.1531 2.3655 2.6564
H 0.5448 2.6324 0.8640

Rotational constants (GHz): 2.720, 0.634, 0.514

NC(=O)c1ccc2ccc(Br)cc2n1, C10H7BrN2O:

21
NC(=O)c1ccc2ccc(Br)cc2n1
N 0.1684 -3.3864 -1.4889
C 0.9571 -2.3650 -1.8742
O 1.8077 -2.4349 -2.7435
C 0.7108 -1.0782 -1.1265
C 1.5027 0.0441 -1.4548
C 1.2849 1.2125 -0.7787
C 0.2835 1.2599 0.2180
C -0.0061 2.4260 0.9664
C -0.9855 2.4186 1.9241
C -1.7111 1.2303 2.1623
Br -3.0484 1.2495 3.4924
C -1.4669 0.0815 1.4620
C -0.4559 0.0788 0.4706
N -0.2310 -1.0791 -0.2084
H 0.2615 -4.2726 -1.9467
H -0.5154 -3.2299 -0.7709
H 2.2498 -0.0605 -2.2260
H 1.8655 2.0998 -0.9935
H 0.5589 3.3282 0.7742
H -1.2096 3.3044 2.4990
H -2.0208 -0.8271 1.6430

Rotational constants (GHz): 1.364, 0.224, 0.192

NC(=O)c1ccc2ccc(C3CC3)nc2c1, C13H12N2O:

28
NC(=O)c1ccc2ccc(C3CC3)nc2c1
N -3.1541 0.0817 -3.0714
C -2.6470 -1.1636 -2.8402
O -2.9355 -2.1193 -3.5356
C -1.6882 -1.2854 -1.6973
C -1.4657 -2.5842 -1.1793
C -0.5990 -2.7706 -0.1368
C 0.0964 -1.6729 0.4258
C 1.0098 -1.7988 1.4979
C 1.6427 -0.6839 1.9694
C 1.3734 0.5789 1.3752
C 2.0660 1.7845 1.8806
C 2.4521 2.8629 0.8954
C 1.3371 3.1068 1.8551
N 0.5276 0.7279 0.3778
C -0.1110 -0.3758 -0.0991
C -1.0194 -0.2062 -1.1706
H -3.1434 0.7726 -2.3459
H -3.8840 0.1371 -3.7590
H -1.9943 -3.4098 -1.6323
H -0.4310 -3.7598 0.2686
H 1.1969 -2.7733 1.9297
H 2.3476 -0.7442 2.7868
H 2.7406 1.6129 2.7067
H 3.3923 3.3665 1.0575
H 2.1820 2.6689 -0.1311
H 0.3339 3.0738 1.4587
H 1.5057 3.7800 2.6812
H -1.1314 0.7934 -1.5676

Rotational constants (GHz): 1.113, 0.299, 0.241

NC(=O)c1ccc2ccc(CO)nc2c1, C11H10N2O2:

25
NC(=O)c1ccc2ccc(CO)nc2c1
N -1.6907 2.5592 -2.7897
C -2.4895 1.8876 -1.9133
O -3.7036 1.9219 -1.9825
C -1.7892 1.0748 -0.8682
C -2.5423 0.7095 0.2718
C -1.9710 -0.0363 1.2681
C -0.6259 -0.4627 1.1635
C 0.0214 -1.2384 2.1575
C 1.3188 -1.6172 1.9703
C 1.9852 -1.2234 0.7809
C 3.4170 -1.6310 0.5399
O 3.9073 -1.1440 -0.6778
N 1.4189 -0.5061 -0.1563
C 0.1213 -0.1145 0.0164
C -0.4831 0.6628 -0.9956
H -2.1559 3.1865 -3.4209
H -0.7328 2.7466 -2.5641
H -3.5714 1.0324 0.3250
H -2.5420 -0.3126 2.1445
H -0.5214 -1.5196 3.0503
H 1.8461 -2.2086 2.7060
H 4.0313 -1.2590 1.3660
H 3.4754 -2.7241 0.5601
H 3.1664 -0.6680 -1.0793
H 0.1097 0.8840 -1.8724

Rotational constants (GHz): 1.267, 0.343, 0.272

NC(=O)c1ccc2ccc(N)nc2c1, C10H9N3O:

23
NC(=O)c1ccc2ccc(N)nc2c1
N 1.7624 2.9147 -2.0628
C 2.0129 1.5886 -2.2637
O 2.7525 1.1987 -3.1479
C 1.3073 0.6346 -1.3510
C 1.8236 -0.6781 -1.2731
C 1.2275 -1.6007 -0.4536
C 0.0891 -1.2562 0.3083
C -0.5733 -2.1693 1.1696
C -1.6735 -1.7643 1.8596
C -2.1280 -0.4199 1.7007
N -3.2731 -0.0226 2.3542
N -1.5403 0.4563 0.9225
C -0.4410 0.0508 0.2222
C 0.1932 0.9882 -0.6226
H 1.3930 3.2317 -1.1871
H 2.3297 3.5530 -2.5910
H 2.6868 -0.9242 -1.8729
H 1.6202 -2.6067 -0.3826
H -0.2002 -3.1806 1.2638
H -2.2107 -2.4381 2.5125
H -3.4972 -0.5004 3.2081
H -3.4076 0.9737 2.3778
H -0.2536 1.9705 -0.6908

Rotational constants (GHz): 1.767, 0.399, 0.327

NC(=O)c1ccc2ccc(O)nc2c1, C10H8N2O2:

22
NC(=O)c1ccc2ccc(O)nc2c1
N 2.3877 -2.8479 0.8991
C 1.0308 -2.9409 0.7981
O 0.4304 -3.9653 1.0620
C 0.3119 -1.6999 0.3679
C -1.0019 -1.8585 -0.1253
C -1.7186 -0.7650 -0.5352
C -1.1598 0.5305 -0.4584
C -1.8572 1.6994 -0.8622
C -1.2570 2.9161 -0.7480
C 0.0606 2.9567 -0.2189
O 0.6282 4.1736 -0.1137
N 0.7446 1.9190 0.1648
C 0.1482 0.6929 0.0497
C 0.8731 -0.4455 0.4598
H 2.8815 -2.1167 0.4245
H 2.8758 -3.7079 1.0733
H -1.4160 -2.8548 -0.1630
H -2.7236 -0.8793 -0.9196
H -2.8612 1.6116 -1.2552
H -1.7392 3.8369 -1.0374
H 1.5036 4.0292 0.2637
H 1.8584 -0.2841 0.8741

Rotational constants (GHz): 1.774, 0.397, 0.327